**Bond lengths and angles (computed, gas phase, atoms numbered as in the SMILES, hydrogens last)**

CNc1cccc(/N=C/[C@H]2[C@H]3CCCC[C@H]3C[C@H]3CCCC[C@@H]32)c1

bond: length (Å)
C1-N2: 1.446
N2-C3: 1.389
C3:C4: 1.404
C4:C5: 1.383
C5:C6: 1.394
C6:C7: 1.392
C7-N8: 1.414
N8=C9: 1.273
C9-C10: 1.496
C10-C11: 1.543
C11-C12: 1.541
C12-C13: 1.537
C13-C14: 1.521
C14-C15: 1.529
C15-C16: 1.546
C16-C17: 1.527
C17-C18: 1.523
C18-C19: 1.525
C19-C20: 1.524
C20-C21: 1.525
C21-C22: 1.525
C22-C23: 1.528
C7:C24: 1.396
C24:C3: 1.394
C23-C10: 1.534
C16-C11: 1.532
C23-C18: 1.531

angle: value (degrees)
C1-N2-C3: 119.8
N2-C3-C4: 119.3
N2-C3-C24: 121.7
C4-C3-C24: 118.9
C3-C4-C5: 120.3
C4-C5-C6: 121.0
C5-C6-C7: 118.9
C6-C7-N8: 122.1
C6-C7-C24: 120.5
N8-C7-C24: 117.3
C7-N8-C9: 117.8
N8-C9-C10: 121.8
C9-C10-C11: 110.5
C9-C10-C23: 111.1

CNc1cccc(/N=C\C2[C@H]3CCCC[C@@H]3C[C@H]3CCCC[C@H]23)c1

bond: length (Å)
C1-N2: 1.446
N2-C3: 1.389
C3:C4: 1.402
C4:C5: 1.384
C5:C6: 1.393
C6:C7: 1.390
C7-N8: 1.414
N8=C9: 1.273
C9-C10: 1.504
C10-C11: 1.555
C11-C12: 1.526
C12-C13: 1.524
C13-C14: 1.525
C14-C15: 1.525
C15-C16: 1.525
C16-C17: 1.524
C17-C18: 1.545
C18-C19: 1.527
C19-C20: 1.524
C20-C21: 1.525
C21-C22: 1.525
C22-C23: 1.526
C7:C24: 1.396
C24:C3: 1.396
C23-C10: 1.538
C16-C11: 1.530
C23-C18: 1.533

angle: value (degrees)
C1-N2-C3: 119.8
N2-C3-C4: 119.5
N2-C3-C24: 121.5
C4-C3-C24: 119.0
C3-C4-C5: 120.1
C4-C5-C6: 121.2
C5-C6-C7: 118.8
C6-C7-N8: 120.3
C6-C7-C24: 120.6
N8-C7-C24: 119.0
C7-N8-C9: 119.6
N8-C9-C10: 128.8
C9-C10-C11: 109.0
C9-C10-C23: 111.2

C[Si](C)(C)/C=C/C(=O)CS(C)(=O)=O

bond: length (Å)
C1-Si2: 1.864
Si2-C3: 1.864
Si2-C4: 1.866
Si2-C5: 1.874
C5=C6: 1.342
C6-C7: 1.475
C7=O8: 1.218
C7-C9: 1.518
C9-S10: 1.786
S10-C11: 1.763
S10=O12: 1.432
S10=O13: 1.434

angle: value (degrees)
C1-Si2-C3: 110.9
C1-Si2-C4: 110.3
C1-Si2-C5: 107.8
C3-Si2-C4: 110.6
C3-Si2-C5: 109.0
C4-Si2-C5: 108.1
Si2-C5-C6: 124.2
C5-C6-C7: 125.3
C6-C7-O8: 120.9
C6-C7-C9: 120.3
O8-C7-C9: 118.8
C7-C9-S10: 112.6
C9-S10-C11: 104.0
C9-S10-O12: 106.8

C[Si](C)(C)/C=C\C(=O)CS(C)(=O)=O

bond: length (Å)
C1-Si2: 1.871
Si2-C3: 1.864
Si2-C4: 1.865
Si2-C5: 1.891
C5=C6: 1.344
C6-C7: 1.475
C7=O8: 1.217
C7-C9: 1.516
C9-S10: 1.786
S10-C11: 1.763
S10=O12: 1.434
S10=O13: 1.431

angle: value (degrees)
C1-Si2-C3: 108.5
C1-Si2-C4: 108.3
C1-Si2-C5: 103.6
C3-Si2-C4: 112.6
C3-Si2-C5: 111.2
C4-Si2-C5: 112.2
Si2-C5-C6: 130.9
C5-C6-C7: 122.7
C6-C7-O8: 123.2
C6-C7-C9: 117.3
O8-C7-C9: 119.4
C7-C9-S10: 111.4
C9-S10-C11: 103.7
C9-S10-O12: 107.3

CC(C)(C)[C@H]1C(=O)NC(=O)[C@H]1c1ccccc1

bond: length (Å)
C1-C2: 1.529
C2-C3: 1.529
C2-C4: 1.533
C2-C5: 1.540
C5-C6: 1.525
C6=O7: 1.205
C6-N8: 1.389
N8-C9: 1.384
C9=O10: 1.203
C9-C11: 1.527
C11-C12: 1.515
C12:C13: 1.393
C13:C14: 1.391
C14:C15: 1.389
C15:C16: 1.391
C16:C17: 1.388
C11-C5: 1.552
C17:C12: 1.397

angle: value (degrees)
C1-C2-C3: 109.6
C1-C2-C4: 108.5
C1-C2-C5: 114.0
C3-C2-C4: 108.1
C3-C2-C5: 108.5
C4-C2-C5: 107.9
C2-C5-C6: 117.5
C2-C5-C11: 121.9
C6-C5-C11: 103.0
C5-C6-O7: 129.7
C5-C6-N8: 106.1
O7-C6-N8: 124.1
C6-N8-C9: 114.2
N8-C9-O10: 125.3

COC(=O)[C@H]1C(=O)N[C@@H]1C1CCC1

bond: length (Å)
C1-O2: 1.434
O2-C3: 1.337
C3=O4: 1.205
C3-C5: 1.499
C5-C6: 1.555
C6=O7: 1.199
C6-N8: 1.363
N8-C9: 1.473
C9-C10: 1.507
C10-C11: 1.546
C11-C12: 1.545
C12-C13: 1.544
C9-C5: 1.546
C13-C10: 1.546

angle: value (degrees)
C1-O2-C3: 114.4
O2-C3-O4: 124.1
O2-C3-C5: 111.1
O4-C3-C5: 124.7
C3-C5-C6: 112.4
C3-C5-C9: 116.3
C6-C5-C9: 85.5
C5-C6-O7: 135.1
C5-C6-N8: 91.1
O7-C6-N8: 133.8
C6-N8-C9: 95.7
N8-C9-C10: 115.4
N8-C9-C5: 87.5
C10-C9-C5: 116.2